Relaxed molecules, calculated positions (Å). Atoms in no particular order

atom x y z
C1 1.44 1.34 -0.29
C2 -1.44 -0.30 1.70
H3 0.55 -1.16 0.25
C4 -0.64 -1.51 -1.50
C5 -0.11 -0.59 -0.41
H6 -1.30 -0.96 -2.17
H7 -1.92 0.63 -0.12
H8 1.88 2.14 -0.87
C9 1.70 1.25 1.02
H10 -0.77 -0.95 2.24
H11 -1.21 -2.32 -1.06
H12 1.30 0.51 1.69
N13 0.70 0.44 -1.04
Br14 2.86 2.49 1.84
H15 0.18 -1.92 -2.08
C16 -1.24 -0.03 0.41
H17 0.31 0.83 -1.88
H18 -2.28 0.11 2.24

Bonds of each atom but hydrogen, with their lengths:
C1: H8 1.08, C9 1.34, N13 1.39
C2: H10 1.08, C16 1.33, H18 1.08
C4: C5 1.52, H6 1.09, H11 1.08, H15 1.08
C5: H3 1.09, C4 1.52, N13 1.45, C16 1.50
C9: C1 1.34, H12 1.08, Br14 1.89
N13: C1 1.39, C5 1.45, H17 1.00
Br14: C9 1.89
C16: C2 1.33, C5 1.50, H7 1.09

Double bonds: C1=C9, C2=C16

C5 [C@@H]: H3, C4, N13 clockwise seen from C16
C1=C9 E: N13 and Br14 on opposite sides

SMILES: C=C[C@@H](C)N/C=C/Br

Atoms in the order of the SMILES: C2, C16, C5, C4, N13, C1, C9, Br14


atom x y z
H1 -1.71 -0.43 0.56
C2 -2.19 -1.18 -1.81
H3 1.19 0.27 -0.69
C4 -1.03 -1.21 0.21
C5 0.88 -1.87 1.64
H6 -1.43 -2.18 0.52
C7 0.33 -1.00 0.80
C8 0.67 2.58 0.40
H9 0.38 -2.79 1.90
C10 1.03 0.26 0.39
H11 -2.04 -1.13 -2.89
H12 -0.02 3.35 0.72
H13 1.84 -1.68 2.09
H14 -2.73 -2.10 -1.57
H15 2.52 2.12 -0.56
H16 2.03 3.90 -0.43
O17 0.20 1.36 0.75
H18 -2.80 -0.32 -1.49
H19 2.00 0.34 0.89
O20 -0.92 -1.15 -1.20
C21 1.81 2.87 -0.23

Bonds of each atom but hydrogen, with their lengths:
C2: H11 1.09, H14 1.09, H18 1.10, O20 1.41
C4: H1 1.09, H6 1.09, C7 1.50, O20 1.42
C5: C7 1.33, H9 1.08, H13 1.08
C7: C4 1.50, C5 1.33, C10 1.50
C8: H12 1.08, O17 1.35, C21 1.33
C10: H3 1.09, C7 1.50, O17 1.42, H19 1.09
O17: C8 1.35, C10 1.42
O20: C2 1.41, C4 1.42
C21: C8 1.33, H15 1.08, H16 1.07

Double bonds: C5=C7, C8=C21

SMILES: C=COCC(=C)COC

Atoms in the order of the SMILES: C21, C8, O17, C10, C7, C5, C4, O20, C2


atom x y z
O1 0.64 -2.79 3.02
C2 -0.99 1.43 -1.50
H3 -2.90 1.64 -2.58
C4 1.17 -0.99 1.48
H5 -1.49 1.33 -0.55
H6 -0.35 -0.95 2.98
H7 0.86 1.05 -2.57
C8 0.99 0.10 -0.71
H9 1.98 -0.26 -0.94
C10 0.47 -0.26 0.60
H11 -1.45 1.32 -3.66
H12 1.29 -0.99 3.62
H13 0.11 -3.17 2.31
C14 0.36 0.84 -1.63
H15 -0.52 0.07 0.88
O16 -1.14 2.73 -2.10
C17 0.65 -1.38 2.83
H18 2.16 -1.35 1.23
C19 -1.83 1.63 -2.69

Bonds of each atom but hydrogen, with their lengths:
O1: H13 0.96, C17 1.42
C2: H5 1.08, C14 1.48, O16 1.44, C19 1.47
C4: C10 1.34, C17 1.50, H18 1.08
C8: H9 1.08, C10 1.45, C14 1.34
C10: C4 1.34, C8 1.45, H15 1.08
C14: C2 1.48, H7 1.09, C8 1.34
O16: C2 1.44, C19 1.43
C17: O1 1.42, C4 1.50, H6 1.10, H12 1.09
C19: C2 1.47, H3 1.08, H11 1.09, O16 1.43

Double bonds: C4=C10, C8=C14

C4=C10 E: C17 and C8 on opposite sides
C8=C14 Z: C10 and C2 on the same side

SMILES: OC/C=C/C=C\[C@@H]1CO1

Atoms in the order of the SMILES: O1, C17, C4, C10, C8, C14, C2, C19, O16